Calculated bonds broken and formed (gas phase, 298.15 K, bond dissociation enthalpies in kcal/mol, from a machine-learned potential, ±0.7 kcal/mol)

O=[N+]([O-])Cc1cccc(-c2ccc(Cl)cc2)c1 + hydrogen sulfide (S) -> SCc1cccc(-c2ccc(Cl)cc2)c1 + O=[NH+][O-]; broken C-N in O=[N+]([O-])Cc1cccc(-c2ccc(Cl)cc2)c1 48.5, S-H in hydrogen sulfide (S) 90.9; formed C-S in SCc1cccc(-c2ccc(Cl)cc2)c1 62.6, N-H in O=[NH+][O-] 70.4; ΔH 139.4 - 133.0 = 6.4 kcal/mol